Calculated forces (±0.009 eV/Å), one bond to hydrogen stretched or pressed. Atoms in the order of the SMILES, hydrogens last

molecule	bond	relaxed length (Å)	length (Å)	force on H, away from its neighbour (eV/Å)	energy above the relaxed shape (eV)
OC(O)(Br)C[SiH3]	C5–H9	1.091	1.200	-2.654	0.161
C[S@](=O)[C@@H]1N[C@H]1CC(=O)O	C1–H12	1.087	0.956	6.506	0.374
CC(C)(C)[C@@H]1C=C[C@@H](F)C=C1	C1–H13	1.090	1.003	3.719	0.149
CS(=O)(=O)[SiH2]CCN	Si5–H13	1.473	1.355	2.842	0.152
CC#C[C@H]1NC(=O)[C@H]1N	N9–H17	1.010	1.314	-5.388	1.120
N#CC/C=C/C=C/C=C/C(=O)O	C6–H17	1.085	0.954	6.583	0.378